## Reaction enthalpies from bond strengths, computed (isolated molecules, 298.15 K, bond dissociation enthalpies in kJ/mol, ±2 kJ/mol)

C#CCCCC(C)=O + methane (C) -> CCCC(C)=O + propyne (C#CC); broken C-C in C#CCCCC(C)=O 333, C-H in methane (C) 438; formed C-C in CCCC(C)=O 374, C-H in propyne (C#CC) 383; ΔH 771 - 757 = 14 kJ/mol

N#Cc1ccncc1 + water (O) -> Oc1ccncc1 + hydrogen cyanide (C#N); broken C-C in N#Cc1ccncc1 547, O-H in water (O) 496; formed C-O in Oc1ccncc1 470, C-H in hydrogen cyanide (C#N) 528; ΔH 1043 - 998 = 45 kJ/mol

OCCCOC(F)(F)F + hydrogen peroxide (OO) -> OCC(O)COC(F)(F)F + water (O); broken C-H in OCCCOC(F)(F)F 425, O-O in hydrogen peroxide (OO) 210; formed C-O in OCC(O)COC(F)(F)F 410, H-O in water (O) 496; ΔH 635 - 906 = -271 kJ/mol